Calculated positions (Å), a molecule relaxed and distorted. Atoms in the order of the SMILES, hydrogens last

NCCC(O)(O)c1ccc(F)cc1

Relaxed:
N1: at (0.949, -3.273, 0.691)
C2: at (1.067, -2.625, -0.625)
C3: at (0.952, -1.114, -0.491)
C4: at (-0.414, -0.650, 0.027)
O5: at (-1.357, -1.164, -0.901)
O6: at (-0.675, -1.133, 1.311)
C7: at (-0.484, 0.865, 0.073)
C8: at (-0.314, 1.555, 1.269)
C9: at (-0.341, 2.946, 1.296)
C10: at (-0.535, 3.626, 0.109)
F11: at (-0.561, 4.971, 0.126)
C12: at (-0.706, 2.973, -1.098)
C13: at (-0.679, 1.583, -1.106)
H14: at (1.796, -3.134, 1.227)
H15: at (0.827, -4.270, 0.587)
H16: at (0.248, -2.986, -1.245)
H17: at (2.004, -2.870, -1.130)
H18: at (1.123, -0.654, -1.464)
H19: at (1.714, -0.730, 0.190)
H20: at (-2.226, -0.969, -0.537)
H21: at (-0.317, -2.040, 1.336)
H22: at (-0.173, 0.998, 2.182)
H23: at (-0.218, 3.500, 2.215)
H24: at (-0.860, 3.544, -2.001)
H25: at (-0.822, 1.049, -2.035)

0.548 eV higher:
N1: at (0.930, -3.259, 0.689)
C2: at (1.031, -2.648, -0.650)
C3: at (0.936, -1.088, -0.534)
C4: at (-0.389, -0.643, 0.054)
O5: at (-1.367, -1.164, -0.925)
O6: at (-0.676, -1.138, 1.318)
C7: at (-0.477, 0.862, 0.076)
C8: at (-0.338, 1.581, 1.281)
C9: at (-0.372, 2.915, 1.300)
C10: at (-0.533, 3.624, 0.155)
F11: at (-0.551, 4.933, 0.107)
C12: at (-0.742, 2.971, -1.098)
C13: at (-0.674, 1.581, -1.130)
H14: at (1.799, -3.099, 1.223)
H15: at (0.809, -4.311, 0.599)
H16: at (0.255, -2.999, -1.258)
H17: at (2.016, -2.858, -1.099)
H18: at (1.117, -0.651, -1.446)
H19: at (1.721, -0.730, 0.186)
H20: at (-2.235, -0.956, -0.533)
H21: at (-0.334, -2.033, 1.338)
H22: at (-0.204, 1.000, 2.178)
H23: at (-0.217, 3.516, 2.188)
H24: at (-0.847, 3.527, -2.009)
H25: at (-0.822, 1.069, -2.045)